Conformers, calculated (isolated molecules, atoms numbered as in the SMILES, hydrogens last, machine-learned potential, ±0.1 kcal/mol)

C=C(C)/C(C)=C/Oc1ccccc1:

| conformer | shape | ΔE (kcal/mol) |
| --- | --- | --- |
| 1 | C1-C2-C4-C5 -1°; C4-C6-O7-C8 -150°; C6-O7-C8-C9 27° | 0.00 |
| 2 | C1-C2-C4-C5 -138°; C4-C6-O7-C8 -145°; C6-O7-C8-C9 25° | 2.33 |
| 3 | C1-C2-C4-C5 -135°; C4-C6-O7-C8 148°; C6-O7-C8-C9 157° | 2.72 |

NC(=O)[C@H](F)Cc1cccs1:

| conformer | shape | ΔE (kcal/mol) |
| --- | --- | --- |
| 1 | H12-N1-C2-O3 -5°; N1-C2-C4-F5 2°; C2-C4-C6-C7 57°; C4-C6-C7-C8 -94° | 0.00 |
| 2 | H12-N1-C2-O3 -6°; N1-C2-C4-F5 5°; C2-C4-C6-C7 59°; C4-C6-C7-C8 80° | 0.45 |
| 3 | H12-N1-C2-O3 2°; N1-C2-C4-F5 1°; C2-C4-C6-C7 -173°; C4-C6-C7-C8 -91° | 1.11 |